## Computed bond strengths (gas phase, 298.15 K, ±2 kJ/mol)

### CC(=O)Oc1cccnc1

bond	radicals formed	bond dissociation enthalpy (kJ/mol)
C-C	[CH3] + O=[C]Oc1cccnc1	392.1
C-O	C[C]=O + [O]c1cccnc1	320.0
C-O	CC([O])=O + [c]1cccnc1	415.3
C-H	[CH2]C(=O)Oc1cccnc1 + [H]	410.9
C-H	CC(=O)Oc1[c]ccnc1 + [H]	471.9
C-H	CC(=O)Oc1c[c]cnc1 + [H]	473.5
C-H	CC(=O)Oc1cc[c]nc1 + [H]	451.3
C-H	CC(=O)Oc1[c]nccc1 + [H]	451.1

### CC(=O)NC1CCCC(S)CC1(C)F

bond	radicals formed	bond dissociation enthalpy (kJ/mol)
C-C	[CH3] + CC1(F)CC(S)CCCC1N[C]=O	371.5
C-N	C[C]=O + CC1(F)CC(S)CCCC1[NH]	408.1
C-N	CC([NH])=O + CC1(F)[CH]CCCC(S)C1	395.6
C-S	CC(=O)NC1CCC[CH]CC1(C)F + [SH]	301.0
C-C	CC(=O)NC1CCCC(S)C[C]1F + [CH3]	380.6
C-F	C[C]1CC(S)CCCC1NC(C)=O + [F]	478.5
C-H	[CH2]C(=O)NC1CCCC(S)CC1(C)F + [H]	410.6
N-H	CC(=O)[N]C1CCCC(S)CC1(C)F + [H]	454.9
C-H	CC(=O)N[C]1CCCC(S)CC1(C)F + [H]	395.2
C-H	CC(=O)NC1[CH]CCC(S)CC1(C)F + [H]	410.9
C-H	CC(=O)NC1C[CH]CC(S)CC1(C)F + [H]	404.0
C-H	CC(=O)NC1CC[CH]C(S)CC1(C)F + [H]	404.4
C-H	CC(=O)NC1CCC[C](S)CC1(C)F + [H]	378.7
S-H	CC(=O)NC1CCCC([S])CC1(C)F + [H]	369.3
C-H	CC(=O)NC1CCCC(S)[CH]C1(C)F + [H]	416.0
C-H	[CH2]C1(F)CC(S)CCCC1NC(C)=O + [H]	432.6

### CC(=O)Oc1cc(N(C)C)[nH]n1

bond	radicals formed	bond dissociation enthalpy (kJ/mol)
C-C	[CH3] + CN(C)c1cc(O[C]=O)n[nH]1	390.5
C-O	C[C]=O + CN(C)c1cc([O])n[nH]1	300.9
C-O	CC([O])=O + CN(C)c1c[c]n[nH]1	434.1
C-N	CC(=O)Oc1c[c][nH]n1 + C[N]C	425.6
C-N	C[N]c1cc(OC(C)=O)n[nH]1 + [CH3]	272.7
C-H	[CH2]C(=O)Oc1cc(N(C)C)[nH]n1 + [H]	410.8
C-H	CC(=O)Oc1[c]c(N(C)C)[nH]n1 + [H]	505.3
C-H	[CH2]N(C)c1cc(OC(C)=O)n[nH]1 + [H]	382.7
N-H	CC(=O)OC1=N[N]C(N(C)C)=C1 + [H]	354.7